A distorted molecule, calculated positions (Å) and forces (kJ/mol/Å, ±0.9). Atoms in the order of the SMILES, hydrogens last

**COC(=O)C1=CCC[C@@H]1P(C)C**

Energy above the relaxed shape: 100.5 kJ/mol

C1: at (2.622, 2.968, -0.957); force (-1.8, 0.1, -1.4)
O2: at (2.162, 1.949, -0.065); force (-5.8, -8.0, 8.3)
C3: at (0.912, 1.521, -0.314); force (-20.3, -3.4, -17.9)
O4: at (0.239, 1.943, -1.224); force (1.0, -0.7, 0.8)
C5: at (0.451, 0.516, 0.658); force (191.8, -14.7, 85.6)
C6: at (1.072, 0.189, 1.800); force (61.8, 37.7, 39.3)
C7: at (0.264, -0.800, 2.591); force (19.2, -15.5, 76.6)
C8: at (-1.126, -0.690, 1.939); force (76.7, -103.6, 144.0)
C9: at (-0.686, -0.363, 0.573); force (-608.4, 371.7, -411.0)
P10: at (-0.628, -1.748, -0.581); force (50.0, -148.0, -52.1)
C11: at (-0.217, -1.009, -2.208); force (1.9, 19.3, 16.3)
C12: at (-2.406, -2.105, -0.885); force (1.4, 23.1, 18.9)
H13: at (1.969, 3.836, -0.909); force (-0.3, 0.8, 0.0)
H14: at (2.643, 2.597, -1.979); force (-0.3, 0.1, 1.0)
H15: at (3.620, 3.220, -0.620); force (0.7, -0.3, 0.4)
H16: at (2.032, 0.578, 2.106); force (-3.1, 7.3, 13.3)
H17: at (0.250, -0.579, 3.658); force (10.4, -0.7, 2.5)
H18: at (0.683, -1.803, 2.470); force (-0.9, -0.9, 0.9)
H19: at (-1.692, -1.621, 1.996); force (3.1, 0.6, 3.8)
H20: at (-1.702, 0.085, 2.446); force (5.8, 13.9, -34.4)
H21: at (-1.632, 0.392, 0.072); force (213.6, -184.4, 95.6)
H22: at (0.817, -0.668, -2.218); force (-0.6, -0.1, -1.3)
H23: at (-0.318, -1.788, -2.964); force (-1.8, -2.2, 8.3)
H24: at (-0.864, -0.170, -2.459); force (-0.8, 3.5, 0.4)
H25: at (-2.930, -1.229, -1.273); force (-1.0, 3.9, 1.8)
H26: at (-2.490, -2.916, -1.608); force (9.0, 0.7, 1.9)
H27: at (-2.887, -2.428, 0.037); force (-1.2, 0.0, -1.4)